# Bond dissociation enthalpy by substituent, calculated (isolated molecules, 298.15 K, ±0.5 kcal/mol)

substituent	molecule	product	bond dissociation enthalpy (kcal/mol)
cyano	N#CCCc1cccs1	[CH2]C#N + [CH2]c1cccs1	68.1
hydroxy	2-(2-hydroxyethyl)thiophene, OCCc1cccs1	[CH2]O + [CH2]c1cccs1	73.3
acetoxy	CC(=O)OCCc1cccs1	[CH2]OC(C)=O + [CH2]c1cccs1	74.9
bromo	BrCCc1cccs1	[CH2]Br + [CH2]c1cccs1	75.1
methylsulfinyl	CS(=O)CCc1cccs1	[CH2]S(C)=O + [CH2]c1cccs1	75.7

substituent	molecule	product	bond dissociation enthalpy (kcal/mol)
dimethylamino	CN(C)CC(C)(C)[N+](=O)[O-]	[CH2]C(C)(CN(C)C)[N+](=O)[O-] + [H]	102.8
chloro	CC(C)(CCl)[N+](=O)[O-]	[CH2]C(C)(CCl)[N+](=O)[O-] + [H]	102.9
carbamoyl	CC(C)(CC(N)=O)[N+](=O)[O-]	[CH2]C(C)(CC(N)=O)[N+](=O)[O-] + [H]	103.0
aminomethyl	CC(C)(CCN)[N+](=O)[O-]	[CH2]C(C)(CCN)[N+](=O)[O-] + [H]	103.2
trifluoromethyl	CC(C)(CC(F)(F)F)[N+](=O)[O-]	[CH2]C(C)(CC(F)(F)F)[N+](=O)[O-] + [H]	103.3

substituent	molecule	product	bond dissociation enthalpy (kcal/mol)
isopropyl	CC(C)CC(C)[N+](=O)[O-]	C[C](CC(C)C)[N+](=O)[O-] + [H]	93.2
nitro	CC(C[N+](=O)[O-])[N+](=O)[O-]	C[C](C[N+](=O)[O-])[N+](=O)[O-] + [H]	94.0
fluoro	CC(CF)[N+](=O)[O-]	C[C](CF)[N+](=O)[O-] + [H]	94.7
acetamido	CC(=O)NCC(C)[N+](=O)[O-]	C[C](CNC(C)=O)[N+](=O)[O-] + [H]	94.7
cyano	CC(CC#N)[N+](=O)[O-]	C[C](CC#N)[N+](=O)[O-] + [H]	94.8